Calculated positions (nm), a relaxed molecule. Atoms in no particular order

atom x y z
H1 -0.1645 0.1995 0.0543
C2 0.1139 0.0226 0.0760
O3 0.0281 0.1370 0.0708
B4 0.1404 -0.0397 -0.0673
H5 0.2156 -0.1890 -0.1649
C6 -0.1604 -0.0098 0.0367
O7 0.1987 -0.1623 -0.0742
H8 0.0684 0.1117 -0.1621
H9 0.2082 0.0598 0.1164
H10 -0.1058 -0.1031 0.0349
C11 -0.1042 0.1100 0.0544
O12 0.1116 0.0281 -0.1812
O13 -0.2957 -0.0163 0.0110
H14 0.0756 -0.0504 0.1478
H15 -0.3299 -0.0979 0.0475

Bonds of each atom but hydrogen, with their lengths:
C2: O3 0.1431, B4 0.1585, H9 0.1091, H14 0.1093
O3: C2 0.1431, C11 0.1360
B4: C2 0.1585, O7 0.1359, O12 0.1356
C6: H10 0.1081, C11 0.1335, O13 0.1379
O7: B4 0.1359, H5 0.0960
C11: H1 0.1079, O3 0.1360, C6 0.1335
O12: B4 0.1356, H8 0.0960
O13: C6 0.1379, H15 0.0957

Double bond: C6=C11

C6=C11 E: O13 and O3 on opposite sides

SMILES: O/C=C/OCB(O)O

Atoms in the order of the SMILES: O13, C6, C11, O3, C2, B4, O12, O7